## Calculated reaction enthalpies from bond strengths (isolated molecules, 298.15 K, bond dissociation enthalpies in kJ/mol, machine-learned potential, ±2 kJ/mol)

COC(=O)CS(=O)(=O)NCN + OO -> NO + COC(=O)CS(=O)(=O)NCO: ΔH -100.6 kJ/mol
  broken: N-C in COC(=O)CS(=O)(=O)NCN 355.0, O-O in OO 209.5
  formed: N-O in NO 265.9, C-O in COC(=O)CS(=O)(=O)NCO 399.2